Calculated conformers (isolated molecules, atoms numbered as in the SMILES, hydrogens last, ±0.1 kcal/mol)

C/C=N\C[N+](=O)[O-]

conformer	shape	ΔE (kcal/mol)
1	C2-N3-C4-N5 79°; N3-C4-N5-O6 153°	0.00
2	C2-N3-C4-N5 180°; N3-C4-N5-O6 -89°	0.63

CC/C=N\CC#N

conformer	shape	ΔE (kcal/mol)
1	C1-C2-C3-N4 114°; C3-N4-C5-C6 -66°	0.00
2	C1-C2-C3-N4 153°; C3-N4-C5-C6 63°	0.17
3	C1-C2-C3-N4 -106°; C3-N4-C5-C6 170°	1.51